Bond lengths and angles, calculated (isolated molecules, atoms numbered as in the SMILES, hydrogens last)

FC(F)(F)Oc1cnnnc1:

| bond | length (Å) |
| --- | --- |
| F1-C2 | 1.312 |
| C2-F3 | 1.329 |
| C2-F4 | 1.329 |
| C2-O5 | 1.360 |
| O5-C6 | 1.371 |
| C6:C7 | 1.382 |
| C7:N8 | 1.328 |
| N8:N9 | 1.326 |
| N9:N10 | 1.315 |
| N10:C11 | 1.339 |
| C11:C6 | 1.380 |

| angle | value (degrees) |
| --- | --- |
| F1-C2-F3 | 109.1 |
| F1-C2-F4 | 109.1 |
| F1-C2-O5 | 107.2 |
| F3-C2-F4 | 107.7 |
| F3-C2-O5 | 111.9 |
| F4-C2-O5 | 111.8 |
| C2-O5-C6 | 119.3 |
| O5-C6-C7 | 116.3 |
| O5-C6-C11 | 127.6 |
| C7-C6-C11 | 116.2 |
| C6-C7-N8 | 121.6 |
| C7-N8-N9 | 119.9 |
| N8-N9-N10 | 121.1 |
| N9-N10-C11 | 121.0 |

FC(F)(F)Oc1cnoc1:

| bond | length (Å) |
| --- | --- |
| F1-C2 | 1.314 |
| C2-F3 | 1.332 |
| C2-F4 | 1.331 |
| C2-O5 | 1.352 |
| O5-C6 | 1.371 |
| C6:C7 | 1.414 |
| C7:N8 | 1.306 |
| N8:O9 | 1.386 |
| O9:C10 | 1.345 |
| C10:C6 | 1.354 |

| angle | value (degrees) |
| --- | --- |
| F1-C2-F3 | 109.0 |
| F1-C2-F4 | 109.0 |
| F1-C2-O5 | 107.5 |
| F3-C2-F4 | 107.2 |
| F3-C2-O5 | 112.1 |
| F4-C2-O5 | 112.1 |
| C2-O5-C6 | 117.1 |
| O5-C6-C7 | 122.6 |
| O5-C6-C10 | 132.6 |
| C7-C6-C10 | 104.8 |
| C6-C7-N8 | 111.0 |
| C7-N8-O9 | 106.0 |
| N8-O9-C10 | 109.5 |
| O9-C10-C6 | 108.8 |

FC(F)(F)Oc1cnsc1Cl:

| bond | length (Å) |
| --- | --- |
| F1-C2 | 1.332 |
| C2-F3 | 1.314 |
| C2-F4 | 1.332 |
| C2-O5 | 1.352 |
| O5-C6 | 1.374 |
| C6:C7 | 1.418 |
| C7:N8 | 1.318 |
| N8:S9 | 1.641 |
| S9:C10 | 1.704 |
| C10-Cl11 | 1.697 |
| C10:C6 | 1.369 |

| angle | value (degrees) |
| --- | --- |
| F1-C2-F3 | 108.9 |
| F1-C2-F4 | 107.3 |
| F1-C2-O5 | 112.1 |
| F3-C2-F4 | 108.9 |
| F3-C2-O5 | 107.4 |
| F4-C2-O5 | 112.2 |
| C2-O5-C6 | 118.1 |
| O5-C6-C7 | 129.3 |
| O5-C6-C10 | 120.0 |
| C7-C6-C10 | 110.7 |
| C6-C7-N8 | 115.3 |
| C7-N8-S9 | 110.2 |
| N8-S9-C10 | 95.0 |
| S9-C10-Cl11 | 124.6 |

FC(F)(F)Oc1cnsn1:

| bond | length (Å) |
| --- | --- |
| F1-C2 | 1.323 |
| C2-F3 | 1.323 |
| C2-F4 | 1.319 |
| C2-O5 | 1.366 |
| O5-C6 | 1.363 |
| C6:C7 | 1.421 |
| C7:N8 | 1.316 |
| N8:S9 | 1.630 |
| S9:N10 | 1.633 |
| N10:C6 | 1.305 |

| angle | value (degrees) |
| --- | --- |
| F1-C2-F3 | 108.6 |
| F1-C2-F4 | 108.8 |
| F1-C2-O5 | 112.1 |
| F3-C2-F4 | 108.8 |
| F3-C2-O5 | 112.1 |
| F4-C2-O5 | 106.3 |
| C2-O5-C6 | 118.8 |
| O5-C6-C7 | 119.8 |
| O5-C6-N10 | 124.8 |
| C7-C6-N10 | 115.4 |
| C6-C7-N8 | 112.4 |
| C7-N8-S9 | 107.3 |
| N8-S9-N10 | 99.0 |
| S9-N10-C6 | 105.9 |

FC(F)(F)Oc1csc(N[C@@H]2OCCS2)c1:

| bond | length (Å) |
| --- | --- |
| F1-C2 | 1.335 |
| C2-F3 | 1.331 |
| C2-F4 | 1.320 |
| C2-O5 | 1.348 |
| O5-C6 | 1.392 |
| C6:C7 | 1.357 |
| C7:S8 | 1.716 |
| S8:C9 | 1.731 |
| C9-N10 | 1.395 |
| N10-C11 | 1.414 |
| C11-O12 | 1.413 |
| O12-C13 | 1.414 |
| C13-C14 | 1.524 |
| C14-S15 | 1.812 |
| C9:C16 | 1.366 |
| C16:C6 | 1.422 |
| S15-C11 | 1.840 |

| angle | value (degrees) |
| --- | --- |
| F1-C2-F3 | 107.0 |
| F1-C2-F4 | 108.4 |
| F1-C2-O5 | 112.5 |
| F3-C2-F4 | 108.7 |
| F3-C2-O5 | 112.5 |
| F4-C2-O5 | 107.7 |
| C2-O5-C6 | 115.7 |
| O5-C6-C7 | 122.0 |
| O5-C6-C16 | 122.7 |
| C7-C6-C16 | 115.1 |
| C6-C7-S8 | 110.2 |
| C7-S8-C9 | 92.1 |
| S8-C9-N10 | 118.9 |
| S8-C9-C16 | 111.8 |

FC(F)(F)Oc1csc2c(OC(F)(F)F)cncc12:

| bond | length (Å) |
| --- | --- |
| F1-C2 | 1.331 |
| C2-F3 | 1.315 |
| C2-F4 | 1.331 |
| C2-O5 | 1.352 |
| O5-C6 | 1.377 |
| C6:C7 | 1.354 |
| C7:S8 | 1.734 |
| S8:C9 | 1.720 |
| C9:C10 | 1.391 |
| C10-O11 | 1.391 |
| O11-C12 | 1.355 |
| C12-F13 | 1.317 |
| C12-F14 | 1.331 |
| C12-F15 | 1.331 |
| C10:C16 | 1.379 |
| C16:N17 | 1.347 |
| N17:C18 | 1.324 |
| C18:C19 | 1.401 |
| C19:C6 | 1.432 |
| C19:C9 | 1.400 |

| angle | value (degrees) |
| --- | --- |
| F1-C2-F3 | 108.8 |
| F1-C2-F4 | 107.4 |
| F1-C2-O5 | 112.2 |
| F3-C2-F4 | 108.8 |
| F3-C2-O5 | 107.3 |
| F4-C2-O5 | 112.2 |
| C2-O5-C6 | 118.7 |
| O5-C6-C7 | 129.3 |
| O5-C6-C19 | 117.0 |
| C7-C6-C19 | 113.6 |
| C6-C7-S8 | 112.2 |
| C7-S8-C9 | 91.1 |
| S8-C9-C10 | 129.3 |
| S8-C9-C19 | 112.6 |